Computed positions (Å), molecules relaxed and distorted. Atoms in the order of the SMILES, hydrogens last

[SiH3]/C=C\P:

Relaxed:
{"atoms": ["Si", "C", "C", "P", "H", "H", "H", "H", "H", "H", "H"],
 "positions": [[-0.078, 0.747, 1.428], [-0.993, -0.275, 0.167], [-0.458, -0.841, -0.927], [1.302, -0.892, -1.374], [0.482, 1.966, 0.81], [1.037, -0.014, 2.028], [-1.022, 1.136, 2.492], [-2.058, -0.423, 0.322], [-1.096, -1.42, -1.59], [1.177, -0.274, -2.638], [1.708, 0.291, -0.718]]}

2127 meV higher:
{"atoms": ["Si", "C", "C", "P", "H", "H", "H", "H", "H", "H", "H"],
 "positions": [[-0.081, 0.751, 1.489], [-0.903, -0.291, 0.356], [-0.379, -0.847, -0.837], [1.34, -0.871, -1.613], [0.654, 1.932, 0.892], [1.091, -0.09, 1.988], [-1.039, 1.147, 2.658], [-2.141, -0.43, 0.296], [-1.002, -1.325, -1.6], [1.11, -0.238, -2.556], [1.757, 0.225, -0.803]]}

CCCO[P@@](C)(=O)OC:

348 meV higher:
{"atoms": ["C", "C", "C", "O", "P", "C", "O", "O", "C", "H", "H", "H", "H", "H", "H", "H", "H", "H", "H", "H", "H", "H"],
 "positions": [[-0.888, 1.716, 1.89], [0.544, 1.288, 1.468], [0.831, 1.411, 0.068], [-0.062, 0.577, -0.753], [0.436, -0.851, -1.2], [0.263, -0.828, -2.943], [1.77, -1.227, -0.708], [-0.808, -1.778, -0.803], [-0.872, -2.197, 0.613], [-1.054, 2.743, 1.659], [-1.562, 1.108, 1.318], [-1.063, 1.569, 2.961], [1.268, 1.889, 2.091], [0.742, 0.267, 1.843], [1.887, 1.184, -0.163], [0.644, 2.41, -0.309], [-0.75, -0.473, -3.233], [1.02, -0.145, -3.379], [0.448, -1.817, -3.38], [-1.209, -1.335, 1.217], [0.077, -2.513, 0.971], [-1.601, -2.951, 0.623]]}

Relaxed:
{"atoms": ["C", "C", "C", "O", "P", "C", "O", "O", "C", "H", "H", "H", "H", "H", "H", "H", "H", "H", "H", "H", "H", "H"],
 "positions": [[-0.878, 1.69, 1.895], [0.544, 1.285, 1.535], [0.843, 1.433, 0.06], [-0.031, 0.599, -0.727], [0.439, -0.846, -1.193], [0.254, -0.831, -2.962], [1.752, -1.226, -0.67], [-0.762, -1.793, -0.782], [-0.879, -2.175, 0.592], [-1.058, 2.736, 1.647], [-1.604, 1.093, 1.346], [-1.065, 1.562, 2.96], [1.26, 1.905, 2.08], [0.741, 0.253, 1.825], [1.877, 1.166, -0.152], [0.651, 2.451, -0.277], [-0.749, -0.51, -3.232], [0.982, -0.139, -3.38], [0.44, -1.828, -3.351], [-1.207, -1.325, 1.191], [0.075, -2.544, 0.963], [-1.626, -2.96, 0.635]]}

N#CC(=C=O)CCl:

265 meV higher:
{"atoms": ["N", "C", "C", "C", "O", "C", "Cl", "H", "H"],
 "positions": [[-0.656, 2.689, 0.167], [-0.445, 1.568, 0.254], [-0.089, 0.172, 0.35], [-0.504, -0.527, 1.46], [-0.743, -1.086, 2.38], [0.591, -0.527, -0.777], [-0.516, -0.914, -2.134], [1.402, 0.106, -1.2], [1.019, -1.506, -0.397]]}

Relaxed:
{"atoms": ["N", "C", "C", "C", "O", "C", "Cl", "H", "H"],
 "positions": [[-0.681, 2.686, 0.147], [-0.433, 1.559, 0.249], [-0.099, 0.181, 0.34], [-0.468, -0.486, 1.43], [-0.76, -1.087, 2.367], [0.587, -0.54, -0.777], [-0.522, -0.901, -2.134], [1.384, 0.073, -1.182], [0.993, -1.487, -0.438]]}